Conformers (computed, isolated molecules, atoms numbered as in the SMILES, hydrogens last, ±0.4 kJ/mol):

**O[C@H]1C[C@@H]2C[C@H]3CCCC[C@@H]3[C@@]21OC[C@@H]1C[C@@H]2COCC[C@@H]21**

| conformer | shape | energy above the lowest (kJ/mol) |
| --- | --- | --- |
| 1 | H23-O1-C2-C3 -71°; C11-C12-O13-C14 -63°; C12-O13-C14-C15 122°; O13-C14-C15-C16 -74°; hydrogen bond O1-H···O13 2.20 Å | 0.0 |
| 2 | H23-O1-C2-C3 -89°; C11-C12-O13-C14 58°; C12-O13-C14-C15 160°; O13-C14-C15-C16 -71°; hydrogen bond O1-H···O13 1.99 Å | 4.2 |
| 3 | H23-O1-C2-C3 -95°; C11-C12-O13-C14 77°; C12-O13-C14-C15 -170°; O13-C14-C15-C16 -63°; hydrogen bond O1-H···O13 1.96 Å | 7.3 |
| 4 | H23-O1-C2-C3 -133°; C11-C12-O13-C14 148°; C12-O13-C14-C15 165°; O13-C14-C15-C16 -70°; hydrogen bond O1-H···O13 2.20 Å | 9.7 |
| 5 | H23-O1-C2-C3 -168°; C11-C12-O13-C14 164°; C12-O13-C14-C15 -155°; O13-C14-C15-C16 174° | 12.9 |

**C=C/C(C)=C/c1ccc(F)cc1**

| conformer | shape | energy above the lowest (kJ/mol) |
| --- | --- | --- |
| 1 | C1-C2-C3-C4 0°; C3-C5-C6-C7 -90° | 0.0 |
| 2 | C1-C2-C3-C4 -143°; C3-C5-C6-C7 -144° | 4.9 |

**O=C(Nc1cn[nH]c1)c1cnccc1NS(=O)(=O)c1ccoc1**

| conformer | shape | energy above the lowest (kJ/mol) |
| --- | --- | --- |
| 1 | O1-C2-N3-C4 -3°; C2-N3-C4-C5 -171°; O1-C2-C9-C10 -146°; C13-C14-N15-S16 -71°; C14-N15-S16-O17 -175°; hydrogen bond N15-H···O1 1.95 Å | 0.0 |
| 2 | O1-C2-N3-C4 1°; C2-N3-C4-C5 179°; O1-C2-C9-C10 -154°; C13-C14-N15-S16 25°; C14-N15-S16-O17 -56°; hydrogen bond N15-H···O1 1.83 Å | 1.3 |
| 3 | O1-C2-N3-C4 2°; C2-N3-C4-C5 -2°; O1-C2-C9-C10 -154°; C13-C14-N15-S16 27°; C14-N15-S16-O17 -56°; hydrogen bond N15-H···O1 1.83 Å | 9.6 |
| 4 | O1-C2-N3-C4 2°; C2-N3-C4-C5 -2°; O1-C2-C9-C10 -153°; C13-C14-N15-S16 31°; C14-N15-S16-O17 171°; hydrogen bond N15-H···O1 1.83 Å | 9.8 |

**CC(=O)OC[C@H](O)CN(C)C**

| conformer | shape | energy above the lowest (kJ/mol) |
| --- | --- | --- |
| 1 | C1-C2-O4-C5 180°; C2-O4-C5-C6 180°; O4-C5-C6-O7 -174°; C5-C6-O7-H18 -151°; C5-C6-C8-N9 167°; hydrogen bond O7-H···N9 2.12 Å | 0.0 |
| 2 | C1-C2-O4-C5 -179°; C2-O4-C5-C6 -82°; O4-C5-C6-O7 -68°; C5-C6-O7-H18 -151°; C5-C6-C8-N9 168°; hydrogen bond O7-H···N9 2.12 Å | 0.0 |
| 3 | C1-C2-O4-C5 -179°; C2-O4-C5-C6 180°; O4-C5-C6-O7 -70°; C5-C6-O7-H18 -151°; C5-C6-C8-N9 168°; hydrogen bond O7-H···N9 2.12 Å | 1.5 |
| 4 | C1-C2-O4-C5 -173°; C2-O4-C5-C6 -81°; O4-C5-C6-O7 80°; C5-C6-O7-H18 -22°; C5-C6-C8-N9 -59°; hydrogen bond O7-H···O3 1.89 Å | 5.6 |
| 5 | C1-C2-O4-C5 -177°; C2-O4-C5-C6 -173°; O4-C5-C6-O7 -179°; C5-C6-O7-H18 -81°; C5-C6-C8-N9 69°; hydrogen bond O7-H···N9 2.20 Å | 6.3 |

**O=C(CC1CC1)OC[SiH3]**

| conformer | shape | energy above the lowest (kJ/mol) |
| --- | --- | --- |
| 1 | O1-C2-C3-C4 7°; C2-C3-C4-C5 88°; O1-C2-O7-C8 1°; C2-O7-C8-Si9 177° | 0.0 |
| 2 | O1-C2-C3-C4 107°; C2-C3-C4-C5 -76°; O1-C2-O7-C8 -1°; C2-O7-C8-Si9 -178° | 0.4 |
| 3 | O1-C2-C3-C4 78°; C2-C3-C4-C5 82°; O1-C2-O7-C8 -1°; C2-O7-C8-Si9 -178° | 0.5 |
| 4 | O1-C2-C3-C4 13°; C2-C3-C4-C5 86°; O1-C2-O7-C8 0°; C2-O7-C8-Si9 -89° | 1.4 |
| 5 | O1-C2-C3-C4 -6°; C2-C3-C4-C5 -157°; O1-C2-O7-C8 -1°; C2-O7-C8-Si9 -84° | 1.8 |

**CC(=O)CC(=O)[C@H](O)[S@](C)=O**

| conformer | shape | energy above the lowest (kJ/mol) |
| --- | --- | --- |
| 1 | C1-C2-C4-C5 -155°; C2-C4-C5-O6 -139°; C4-C5-C7-O8 -180°; C5-C7-O8-H18 -4°; C5-C7-S9-C10 56°; hydrogen bond O8-H···O6 1.97 Å | 0.0 |
| 2 | C1-C2-C4-C5 159°; C2-C4-C5-O6 118°; C4-C5-C7-O8 -10°; C5-C7-O8-H18 -94°; C5-C7-S9-C10 -158°; hydrogen bond O8-H···O11 1.86 Å | 6.9 |
| 3 | C1-C2-C4-C5 160°; C2-C4-C5-O6 116°; C4-C5-C7-O8 -10°; C5-C7-O8-H18 -157°; C5-C7-S9-C10 -90°; hydrogen bond O8-H···O11 2.02 Å | 7.7 |
| 4 | C1-C2-C4-C5 -153°; C2-C4-C5-O6 -115°; C4-C5-C7-O8 3°; C5-C7-O8-H18 -152°; C5-C7-S9-C10 -94°; hydrogen bond O8-H···O11 1.94 Å | 8.2 |